# Enthalpies of isomers (calculated, isolated molecules, 298.15 K)

## C15H16O (±1.1 kJ/mol)

isomer: ΔH relative to the lowest isomer listed (kJ/mol)
C#C[C@@H]1C[C@H](Cc2ccccc2)CCC1=O: 4
C#C[C@@H]1C[C@@H](Cc2ccccc2)CCC1=O: 0

## C6H9F3OS2 (±2 kJ/mol)

FC(F)(F)OCSSCC1CC1: 93
C=CCCSSCOC(F)(F)F: 68
CS[C@@H]1C[C@@H](C(F)(F)F)OCS1: 40
CS[C@@H]1C[C@@H](OC(F)(F)F)CS1: 4
CS[C@@H]1SCC[C@H]1OC(F)(F)F: 0

## C8H16O (±0.8 kJ/mol)

COC[C@@H]1CC[C@H](C)C1: 0
COC[C@@H]1CC[C@@H](C)C1: 0

## C14H16OS (±1.1 kJ/mol)

C[S@@](=O)[C@H]1C=C[C@H](Cc2ccccc2)C=C1: 6
C[S@@](=O)[C@H]1C=C[C@@H](Cc2ccccc2)C=C1: 0